Calculated bond strengths (isolated molecules, 298.15 K, ±0.03 eV):

COC(=O)CCc1cccc(C(C)(C)C)c1:

bond: radicals formed | bond dissociation enthalpy (eV)
C-C: [CH2]C(=O)OC + [CH2]c1cccc(C(C)(C)C)c1 | 3.249
C-C: COC(=O)CCc1cccc([C](C)C)c1 + [CH3] (methyl radical) | 3.316
C-O: [CH3] (methyl radical) + CC(C)(C)c1cccc(CCC([O])=O)c1 | 3.813
C-H: COC(=O)C[CH]c1cccc(C(C)(C)C)c1 + [H] (hydrogen atom) | 3.872
C-H: COC(=O)[CH]Cc1cccc(C(C)(C)C)c1 + [H] (hydrogen atom) | 4.100
C-C: CO[C]=O + [CH2]Cc1cccc(C(C)(C)C)c1 | 4.128
C-C: COC(=O)CCc1c[c]ccc1 + C[C](C)C (tert-butyl radical) | 4.284
C-H: [CH2]OC(=O)CCc1cccc(C(C)(C)C)c1 + [H] (hydrogen atom) | 4.317
C-O: C[O] (methoxy radical) + CC(C)(C)c1cccc(CC[C]=O)c1 | 4.376
C-H: [CH2]C(C)(C)c1cccc(CCC(=O)OC)c1 + [H] (hydrogen atom) | 4.451
C-C: [CH2]CC(=O)OC + CC(C)(C)c1c[c]ccc1 | 4.494
C-H: COC(=O)CCc1cc[c]c(C(C)(C)C)c1 + [H] (hydrogen atom) | 4.837
C-H: COC(=O)CCc1[c]c(C(C)(C)C)ccc1 + [H] (hydrogen atom) | 4.847
C-H: COC(=O)CCc1c[c]cc(C(C)(C)C)c1 + [H] (hydrogen atom) | 4.865
C-H: COC(=O)CCc1[c]ccc(C(C)(C)C)c1 + [H] (hydrogen atom) | 4.887

COC(=O)CCc1cccc(C(C)=O)c1:

C-C: [CH2]C(=O)OC + [CH2]c1cccc(C(C)=O)c1 | 3.259
C-C: COC(=O)CCc1cccc([C]=O)c1 + [CH3] (methyl radical) | 3.692
C-O: [CH3] (methyl radical) + CC(=O)c1cccc(CCC([O])=O)c1 | 3.829
C-H: COC(=O)C[CH]c1cccc(C(C)=O)c1 + [H] (hydrogen atom) | 3.865
C-H: COC(=O)[CH]Cc1cccc(C(C)=O)c1 + [H] (hydrogen atom) | 4.096
C-C: CO[C]=O + [CH2]Cc1cccc(C(C)=O)c1 | 4.120
C-H: [CH2]C(=O)c1cccc(CCC(=O)OC)c1 + [H] (hydrogen atom) | 4.185
C-C: COC(=O)CCc1c[c]ccc1 + C[C]=O (acetyl radical) | 4.264
C-H: [CH2]OC(=O)CCc1cccc(C(C)=O)c1 + [H] (hydrogen atom) | 4.326
C-O: C[O] (methoxy radical) + CC(=O)c1cccc(CC[C]=O)c1 | 4.384
C-C: [CH2]CC(=O)OC + CC(=O)c1c[c]ccc1 | 4.508
C-H: COC(=O)CCc1[c]ccc(C(C)=O)c1 + [H] (hydrogen atom) | 4.877
C-H: COC(=O)CCc1[c]c(C(C)=O)ccc1 + [H] (hydrogen atom) | 4.878
C-H: COC(=O)CCc1c[c]cc(C(C)=O)c1 + [H] (hydrogen atom) | 4.882
C-H: COC(=O)CCc1cc[c]c(C(C)=O)c1 + [H] (hydrogen atom) | 4.897

COC(=O)CCc1cccc(C(F)(F)F)c1:

C-C: [CH2]C(=O)OC + [CH2]c1cccc(C(F)(F)F)c1 | 3.245
C-O: [CH3] (methyl radical) + [O]C(=O)CCc1cccc(C(F)(F)F)c1 | 3.836
C-H: COC(=O)C[CH]c1cccc(C(F)(F)F)c1 + [H] (hydrogen atom) | 3.853
C-H: COC(=O)[CH]Cc1cccc(C(F)(F)F)c1 + [H] (hydrogen atom) | 4.102
C-C: CO[C]=O + [CH2]Cc1cccc(C(F)(F)F)c1 | 4.111
C-H: [CH2]OC(=O)CCc1cccc(C(F)(F)F)c1 + [H] (hydrogen atom) | 4.330
C-O: C[O] (methoxy radical) + O=[C]CCc1cccc(C(F)(F)F)c1 | 4.381
C-C: [CH2]CC(=O)OC + FC(F)(F)c1c[c]ccc1 | 4.520
C-C: COC(=O)CCc1c[c]ccc1 + F[C](F)F | 4.805
C-H: COC(=O)CCc1[c]ccc(C(F)(F)F)c1 + [H] (hydrogen atom) | 4.895
C-H: COC(=O)CCc1c[c]cc(C(F)(F)F)c1 + [H] (hydrogen atom) | 4.906
C-H: COC(=O)CCc1[c]c(C(F)(F)F)ccc1 + [H] (hydrogen atom) | 4.931
C-H: COC(=O)CCc1cc[c]c(C(F)(F)F)c1 + [H] (hydrogen atom) | 4.958
C-F: COC(=O)CCc1cccc([C](F)F)c1 + [F] (fluorine atom) | 5.191

COC(=O)CCc1cccc(C)c1:

C-C: [CH2]C(=O)OC + [CH2]c1cccc(C)c1 | 3.225
C-O: [CH3] (methyl radical) + Cc1cccc(CCC([O])=O)c1 | 3.805
C-H: COC(=O)C[CH]c1cccc(C)c1 + [H] (hydrogen atom) | 3.861
C-H: [CH2]c1cccc(CCC(=O)OC)c1 + [H] (hydrogen atom) | 3.881
C-H: COC(=O)[CH]Cc1cccc(C)c1 + [H] (hydrogen atom) | 4.085
C-C: CO[C]=O + [CH2]Cc1cccc(C)c1 | 4.104
C-H: [CH2]OC(=O)CCc1cccc(C)c1 + [H] (hydrogen atom) | 4.313
C-O: C[O] (methoxy radical) + Cc1cccc(CC[C]=O)c1 | 4.351
C-C: COC(=O)CCc1c[c]ccc1 + [CH3] (methyl radical) | 4.468
C-C: [CH2]CC(=O)OC + Cc1c[c]ccc1 | 4.469
C-H: COC(=O)CCc1[c]c(C)ccc1 + [H] (hydrogen atom) | 4.870
C-H: COC(=O)CCc1c[c]cc(C)c1 + [H] (hydrogen atom) | 4.872
C-H: COC(=O)CCc1[c]ccc(C)c1 + [H] (hydrogen atom) | 4.883
C-H: COC(=O)CCc1cc[c]c(C)c1 + [H] (hydrogen atom) | 4.888

COC(=O)CCc1cccc(CN)c1:

C-N: [CH2]c1cccc(CCC(=O)OC)c1 + [NH2] (amino radical) | 3.182
C-C: [CH2]C(=O)OC + [CH2]c1cccc(CN)c1 | 3.238
C-H: COC(=O)CCc1cccc([CH]N)c1 + [H] (hydrogen atom) | 3.508
C-O: [CH3] (methyl radical) + NCc1cccc(CCC([O])=O)c1 | 3.810
C-H: COC(=O)C[CH]c1cccc(CN)c1 + [H] (hydrogen atom) | 3.859
C-H: COC(=O)[CH]Cc1cccc(CN)c1 + [H] (hydrogen atom) | 4.097
C-C: CO[C]=O + [CH2]Cc1cccc(CN)c1 | 4.118
C-C: COC(=O)CCc1c[c]ccc1 + [CH2]N | 4.136
C-H: [CH2]OC(=O)CCc1cccc(CN)c1 + [H] (hydrogen atom) | 4.314
N-H: COC(=O)CCc1cccc(C[NH])c1 + [H] (hydrogen atom) | 4.349
C-O: C[O] (methoxy radical) + NCc1cccc(CC[C]=O)c1 | 4.371
C-C: [CH2]CC(=O)OC + NCc1c[c]ccc1 | 4.487
C-H: COC(=O)CCc1c[c]cc(CN)c1 + [H] (hydrogen atom) | 4.873
C-H: COC(=O)CCc1[c]ccc(CN)c1 + [H] (hydrogen atom) | 4.881
C-H: COC(=O)CCc1[c]c(CN)ccc1 + [H] (hydrogen atom) | 4.887
C-H: COC(=O)CCc1cc[c]c(CN)c1 + [H] (hydrogen atom) | 4.890

COC(=O)CCc1cccc(Cl)c1:

C-C: [CH2]C(=O)OC + [CH2]c1cccc(Cl)c1 | 3.236
C-O: [CH3] (methyl radical) + [O]C(=O)CCc1cccc(Cl)c1 | 3.827
C-H: COC(=O)C[CH]c1cccc(Cl)c1 + [H] (hydrogen atom) | 3.875
C-H: COC(=O)[CH]Cc1cccc(Cl)c1 + [H] (hydrogen atom) | 4.096
C-C: CO[C]=O + [CH2]Cc1cccc(Cl)c1 | 4.106
C-Cl: COC(=O)CCc1c[c]ccc1 + [Cl] (chlorine atom) | 4.208
C-H: [CH2]OC(=O)CCc1cccc(Cl)c1 + [H] (hydrogen atom) | 4.318
C-O: C[O] (methoxy radical) + O=[C]CCc1cccc(Cl)c1 | 4.368
C-C: [CH2]CC(=O)OC + Clc1c[c]ccc1 | 4.494
C-H: COC(=O)CCc1c[c]cc(Cl)c1 + [H] (hydrogen atom) | 4.889
C-H: COC(=O)CCc1[c]ccc(Cl)c1 + [H] (hydrogen atom) | 4.906
C-H: COC(=O)CCc1[c]c(Cl)ccc1 + [H] (hydrogen atom) | 4.947
C-H: COC(=O)CCc1cc[c]c(Cl)c1 + [H] (hydrogen atom) | 4.972

COC(=O)CCc1cccc(N(C)C)c1:

C-N: C[N]c1cccc(CCC(=O)OC)c1 + [CH3] (methyl radical) | 3.022
C-C: [CH2]C(=O)OC + [CH2]c1cccc(N(C)C)c1 | 3.255
C-O: [CH3] (methyl radical) + CN(C)c1cccc(CCC([O])=O)c1 | 3.793
C-H: COC(=O)C[CH]c1cccc(N(C)C)c1 + [H] (hydrogen atom) | 3.866
C-H: [CH2]N(C)c1cccc(CCC(=O)OC)c1 + [H] (hydrogen atom) | 3.936
C-H: COC(=O)[CH]Cc1cccc(N(C)C)c1 + [H] (hydrogen atom) | 4.076
C-N: COC(=O)CCc1c[c]ccc1 + C[N]C | 4.106
C-C: CO[C]=O + [CH2]Cc1cccc(N(C)C)c1 | 4.121
C-H: [CH2]OC(=O)CCc1cccc(N(C)C)c1 + [H] (hydrogen atom) | 4.310
C-O: C[O] (methoxy radical) + CN(C)c1cccc(CC[C]=O)c1 | 4.357
C-C: [CH2]CC(=O)OC + CN(C)c1c[c]ccc1 | 4.477
C-H: COC(=O)CCc1[c]c(N(C)C)ccc1 + [H] (hydrogen atom) | 4.831
C-H: COC(=O)CCc1cc[c]c(N(C)C)c1 + [H] (hydrogen atom) | 4.831
C-H: COC(=O)CCc1c[c]cc(N(C)C)c1 + [H] (hydrogen atom) | 4.859
C-H: COC(=O)CCc1[c]ccc(N(C)C)c1 + [H] (hydrogen atom) | 4.923

COC(=O)CCc1cccc(O)c1:

C-C: [CH2]C(=O)OC + [CH2]c1cccc(O)c1 | 3.243
O-H: COC(=O)CCc1cccc([O])c1 + [H] (hydrogen atom) | 3.799
C-O: [CH3] (methyl radical) + [O]C(=O)CCc1cccc(O)c1 | 3.820
C-H: COC(=O)C[CH]c1cccc(O)c1 + [H] (hydrogen atom) | 3.925
C-H: COC(=O)[CH]Cc1cccc(O)c1 + [H] (hydrogen atom) | 4.108
C-C: CO[C]=O + [CH2]Cc1cccc(O)c1 | 4.116
C-H: [CH2]OC(=O)CCc1cccc(O)c1 + [H] (hydrogen atom) | 4.316
C-O: C[O] (methoxy radical) + O=[C]CCc1cccc(O)c1 | 4.371
C-C: [CH2]CC(=O)OC + Oc1c[c]ccc1 | 4.496
C-O: COC(=O)CCc1c[c]ccc1 + [OH] (hydroxyl radical) | 4.848
C-H: COC(=O)CCc1c[c]cc(O)c1 + [H] (hydrogen atom) | 4.881
C-H: COC(=O)CCc1[c]ccc(O)c1 + [H] (hydrogen atom) | 4.919
C-H: COC(=O)CCc1[c]c(O)ccc1 + [H] (hydrogen atom) | 4.930
C-H: COC(=O)CCc1cc[c]c(O)c1 + [H] (hydrogen atom) | 4.940